Proton affinities, calculated (gas phase, 298.15 K, from a machine-learned potential, ±2 kJ/mol)

**CC(C)N1CCC(C=O)C1**

ion formed	atom	proton affinity (kJ/mol)
CC(C)[NH+]1CCC(C=O)C1	N	986

**C#CCCCCC(C)=O**

ion formed	atom	proton affinity (kJ/mol)
C#CCCCCC(C)=[OH+]	O	871